## Bonds broken and formed (computed, isolated molecules, 298.15 K, bond dissociation enthalpies in kcal/mol, ±0.5 kcal/mol)

Cc1cncc(O)c1 + chlorine (ClCl) → hydrogen chloride (Cl) + Cc1cc(O)cnc1Cl
Broken: H-C in Cc1cncc(O)c1 108.1, Cl-Cl in chlorine (ClCl) 57.8
Formed: H-Cl in hydrogen chloride (Cl) 103.0, C-Cl in Cc1cc(O)cnc1Cl 93.9
ΔH = 165.9 - 196.9 = -31.0 kcal/mol